## Bond lengths and angles of C=CC[C@H](/C=C/N)OC=C (computed, gas phase, atoms numbered as in the SMILES, hydrogens last)

| bond | length (Å) |
| --- | --- |
| C1=C2 | 1.332 |
| C2-C3 | 1.496 |
| C3-C4 | 1.526 |
| C4-C5 | 1.492 |
| C5=C6 | 1.336 |
| C6-N7 | 1.391 |
| C4-O8 | 1.435 |
| O8-C9 | 1.353 |
| C9=C10 | 1.334 |

| angle | value (degrees) |
| --- | --- |
| C1-C2-C3 | 123.8 |
| C2-C3-C4 | 112.9 |
| C3-C4-C5 | 112.0 |
| C3-C4-O8 | 105.0 |
| C5-C4-O8 | 111.4 |
| C4-C5-C6 | 122.9 |
| C5-C6-N7 | 126.1 |
| C4-O8-C9 | 118.1 |
| O8-C9-C10 | 128.9 |